A molecule relaxed and distorted: calculated positions (Å); atoms in the order of the SMILES, hydrogens last

CC(C)(C)/C=C\[C@H](O)C(F)F:

Relaxed:
C1: at (0.910, 0.611, 2.511)
C2: at (0.431, -0.167, 1.281)
C3: at (-1.091, -0.264, 1.331)
C4: at (1.031, -1.578, 1.322)
C5: at (0.981, 0.534, 0.061)
C6: at (0.476, 0.737, -1.161)
C7: at (-0.848, 0.264, -1.695)
O8: at (-0.947, -1.152, -1.786)
C9: at (-1.118, 0.838, -3.071)
F10: at (-1.127, 2.193, -3.021)
F11: at (-0.124, 0.473, -3.928)
H12: at (1.998, 0.685, 2.529)
H13: at (0.500, 1.621, 2.519)
H14: at (0.590, 0.105, 3.422)
H15: at (-1.481, -0.905, 0.544)
H16: at (-1.550, 0.722, 1.256)
H17: at (-1.388, -0.694, 2.289)
H18: at (2.121, -1.541, 1.292)
H19: at (0.732, -2.083, 2.242)
H20: at (0.682, -2.166, 0.475)
H21: at (1.992, 0.906, 0.209)
H22: at (1.102, 1.261, -1.873)
H23: at (-1.673, 0.577, -1.059)
H24: at (-0.140, -1.466, -2.202)
H25: at (-2.061, 0.492, -3.488)

7.5 kcal/mol higher:
C1: at (0.911, 0.607, 2.514)
C2: at (0.427, -0.152, 1.267)
C3: at (-1.084, -0.280, 1.335)
C4: at (1.002, -1.587, 1.311)
C5: at (0.972, 0.528, 0.048)
C6: at (0.442, 0.736, -1.179)
C7: at (-0.823, 0.264, -1.663)
O8: at (-0.931, -1.173, -1.792)
C9: at (-1.106, 0.840, -3.078)
F10: at (-1.146, 2.189, -3.026)
F11: at (-0.115, 0.462, -3.886)
H12: at (1.997, 0.695, 2.563)
H13: at (0.492, 1.612, 2.492)
H14: at (0.545, 0.080, 3.418)
H15: at (-1.491, -0.947, 0.535)
H16: at (-1.532, 0.721, 1.250)
H17: at (-1.374, -0.681, 2.301)
H18: at (2.150, -1.563, 1.313)
H19: at (0.750, -2.043, 2.283)
H20: at (0.681, -2.171, 0.469)
H21: at (2.012, 0.890, 0.251)
H22: at (1.087, 1.256, -1.891)
H23: at (-1.660, 0.568, -1.064)
H24: at (-0.143, -1.475, -2.212)
H25: at (-2.094, 0.493, -3.498)